## Heats of reaction (computed, isolated molecules, 298.15 K, ±0.6 kcal/mol)

reaction: type; ΔH (kcal/mol); Gibbs energy of reaction (kcal/mol)
- NCCNC(=O)CS + ClCl ⇌ NC(Cl)CNC(=O)CS + Cl: chlorination of a saturated carbon; -36.2; -35.1
- O=[N+]([O-])C1CC(O)CO1 + ClCl ⇌ O=[N+]([O-])C1(Cl)CC(O)CO1 + Cl: chlorination of a saturated carbon; -24.2; -23.7